**Enthalpies of homolysis of C1CSC2CCCC2C1, computed (isolated molecules, 298.15 K, ±0.02 eV)**

{"bond": "C-H", "radicals_formed": "C1CS[C]2CCCC2C1 + [H]", "enthalpy_of_homolysis_ev": 3.911}
{"bond": "C-H", "radicals_formed": "[CH]1CCC2CCCC2S1 + [H]", "enthalpy_of_homolysis_ev": 4.048}
{"bond": "C-H", "radicals_formed": "C1CSC2CCC[C]2C1 + [H]", "enthalpy_of_homolysis_ev": 4.118}
{"bond": "C-H", "radicals_formed": "[CH]1CC2CCCSC2C1 + [H]", "enthalpy_of_homolysis_ev": 4.192}
{"bond": "C-H", "radicals_formed": "[CH]1CCC2SCCCC12 + [H]", "enthalpy_of_homolysis_ev": 4.227}
{"bond": "C-H", "radicals_formed": "[CH]1CCC2CCCSC12 + [H]", "enthalpy_of_homolysis_ev": 4.236}
{"bond": "C-H", "radicals_formed": "[CH]1CSC2CCCC2C1 + [H]", "enthalpy_of_homolysis_ev": 4.262}
{"bond": "C-H", "radicals_formed": "[CH]1CCSC2CCCC12 + [H]", "enthalpy_of_homolysis_ev": 4.288}